**Conformers of CCC(O)(O)[Si](C)(C)C (computed, isolated molecules, atoms numbered as in the SMILES, hydrogens last, ±0.004 eV)**

conformer: shape, relative energy (eV)
1: C1-C2-C3-O4 62°; C2-C3-O4-H15 57°; C2-C3-O5-H16 180°; C2-C3-Si6-C7 -160°, 0.000
2: C1-C2-C3-O4 -57°; C2-C3-O4-H15 56°; C2-C3-O5-H16 -177°; C2-C3-Si6-C7 68°, 0.001
3: C1-C2-C3-O4 58°; C2-C3-O4-H15 172°; C2-C3-O5-H16 -177°; C2-C3-Si6-C7 62°, 0.134
4: C1-C2-C3-O4 -179°; C2-C3-O4-H15 177°; C2-C3-O5-H16 -172°; C2-C3-Si6-C7 80°, 0.148